**Computed conformers (gas phase, atoms numbered as in the SMILES, hydrogens last, ±0.004 eV)**

CN(c1cccnn1)[C@@]12CCC[C@H]1[C@@H]1CCCS[C@H]1S2:

{"conformer": "1", "shape": "C1-N2-C3-C4 -136°; C1-N2-C9-C10 -151°", "relative_energy_ev": 0.000}
{"conformer": "2", "shape": "C1-N2-C3-C4 54°; C1-N2-C9-C10 -156°", "relative_energy_ev": 0.005}
{"conformer": "3", "shape": "C1-N2-C3-C4 44°; C1-N2-C9-C10 71°", "relative_energy_ev": 0.025}

CN(c1cccnn1)C1CCCC1:

{"conformer": "1", "shape": "C1-N2-C3-C4 14°; C1-N2-C9-C10 66°", "relative_energy_ev": 0.000}
{"conformer": "2", "shape": "C1-N2-C3-C4 -11°; C1-N2-C9-C10 59°", "relative_energy_ev": 0.002}
{"conformer": "3", "shape": "C1-N2-C3-C4 -168°; C1-N2-C9-C10 -54°", "relative_energy_ev": 0.036}
{"conformer": "4", "shape": "C1-N2-C3-C4 -175°; C1-N2-C9-C10 75°", "relative_energy_ev": 0.042}
{"conformer": "5", "shape": "C1-N2-C3-C4 -167°; C1-N2-C9-C10 82°", "relative_energy_ev": 0.052}

CN(c1cccnn1)[C@@H]1CCCCCN1:

{"conformer": "1", "shape": "C1-N2-C3-C4 12°; C1-N2-C9-C10 83°", "relative_energy_ev": 0.000}
{"conformer": "2", "shape": "C1-N2-C3-C4 -30°; C1-N2-C9-C10 51°", "relative_energy_ev": 0.015}
{"conformer": "3", "shape": "C1-N2-C3-C4 44°; C1-N2-C9-C10 -149°; hydrogen bond N15-H···N8 2.30 Å", "relative_energy_ev": 0.036}
{"conformer": "4", "shape": "C1-N2-C3-C4 11°; C1-N2-C9-C10 82°", "relative_energy_ev": 0.049}

CN(c1cccnn1)c1nc(C=O)c(C(=O)O)cc1P(C)C:

{"conformer": "1", "shape": "C1-N2-C3-C4 54°; C1-N2-C9-N10 12°; N10-C11-C12-O13 177°; C11-C14-C15-O16 -178°; C14-C15-O17-H30 -1°; hydrogen bond O17-H···O13 1.61 Å", "relative_energy_ev": 0.000}
{"conformer": "2", "shape": "C1-N2-C3-C4 66°; C1-N2-C9-N10 12°; N10-C11-C12-O13 177°; C11-C14-C15-O16 -178°; C14-C15-O17-H30 -2°; hydrogen bond O17-H···O13 1.61 Å", "relative_energy_ev": 0.064}
{"conformer": "3", "shape": "C1-N2-C3-C4 -157°; C1-N2-C9-N10 47°; N10-C11-C12-O13 -158°; C11-C14-C15-O16 -134°; C14-C15-O17-H30 -178°", "relative_energy_ev": 0.119}
{"conformer": "4", "shape": "C1-N2-C3-C4 -178°; C1-N2-C9-N10 100°; N10-C11-C12-O13 156°; C11-C14-C15-O16 -52°; C14-C15-O17-H30 178°", "relative_energy_ev": 0.159}
{"conformer": "5", "shape": "C1-N2-C3-C4 62°; C1-N2-C9-N10 15°; N10-C11-C12-O13 -160°; C11-C14-C15-O16 -132°; C14-C15-O17-H30 -178°", "relative_energy_ev": 0.182}

CN(c1ccn(C)n1)c1nccc2cnccc12:

{"conformer": "1", "shape": "C1-N2-C3-C4 -122°; C1-N2-C9-N10 13°", "relative_energy_ev": 0.000}
{"conformer": "2", "shape": "C1-N2-C3-C4 65°; C1-N2-C9-N10 9°", "relative_energy_ev": 0.003}

CN(c1ccn(CO)c1)[Si](C)(C)C:

{"conformer": "1", "shape": "C1-N2-C3-C4 179°; C5-N6-C7-O8 100°; N6-C7-O8-H21 -55°; C1-N2-Si10-C11 119°", "relative_energy_ev": 0.000}
{"conformer": "2", "shape": "C1-N2-C3-C4 161°; C5-N6-C7-O8 100°; N6-C7-O8-H21 -57°; C1-N2-Si10-C11 -53°", "relative_energy_ev": 0.043}
{"conformer": "3", "shape": "C1-N2-C3-C4 33°; C5-N6-C7-O8 98°; N6-C7-O8-H21 -59°; C1-N2-Si10-C11 38°", "relative_energy_ev": 0.055}
{"conformer": "4", "shape": "C1-N2-C3-C4 0°; C5-N6-C7-O8 78°; N6-C7-O8-H21 56°; C1-N2-Si10-C11 -2°", "relative_energy_ev": 0.056}
{"conformer": "5", "shape": "C1-N2-C3-C4 12°; C5-N6-C7-O8 -76°; N6-C7-O8-H21 -56°; C1-N2-Si10-C11 -121°", "relative_energy_ev": 0.058}